## Reaction energies, calculated (isolated molecules, 298.15 K, ±3 to 5 kJ/mol)

reaction	heat of reaction (kJ/mol)	Gibbs energy of reaction (kJ/mol)
CN(C)c1cnns1 + chlorine, ClCl = CN(CCl)c1cnns1 + hydrogen chloride, Cl	-129.6	-126.7
CN(C)c1cnns1 + chlorine, ClCl = CN(C)c1snnc1Cl + hydrogen chloride, Cl	-103.0	-99.9
CN(C)c1cnns1 + nitric acid, O[N+](=O)[O-] = CN(C)c1snnc1[N+](=O)[O-] + water, O	-90.0	-83.6
CN(C)c1conc1S(N)(=O)=O + nitric acid, O[N+](=O)[O-] = CN(C)c1c(S(N)(=O)=O)noc1[N+](=O)[O-] + water, O	-78.6	-73.6
CN(C)c1conc1S(N)(=O)=O + chlorine, ClCl = CN(CCl)c1conc1S(N)(=O)=O + hydrogen chloride, Cl	-138.1	-134.8
CN(C)c1conc1S(N)(=O)=O + chlorine, ClCl = CN(C)c1c(S(N)(=O)=O)noc1Cl + hydrogen chloride, Cl	-103.9	-102.2
CN(C)c1csnn1 + chlorine, ClCl = CN(CCl)c1csnn1 + hydrogen chloride, Cl	-136.3	-133.3
CN(C)c1csnn1 + nitric acid, O[N+](=O)[O-] = CN(C)c1nnsc1[N+](=O)[O-] + water, O	-81.7	-76.1
CN(C)c1csnn1 + chlorine, ClCl = CN(C)c1nnsc1Cl + hydrogen chloride, Cl	-89.6	-87.2
CN(C)c1nc(C(=O)Nc2ccc(O)c3scnc23)nnc1C=O + hydroxylamine, NO = CN(C)c1nc(C(=O)Nc2ccc(O)c3scnc23)nnc1C=NO + water, O	-39.6	-33.2
CN(C)c1nc(C(=O)Nc2ccc(O)c3scnc23)nnc1C=O + chlorine, ClCl = CN(C)c1nc(C(=O)Nc2ccc(O)c3sc(Cl)nc23)nnc1C=O + hydrogen chloride, Cl	-114.4	-111.7
CN(C)c1nc(C(=O)Nc2ccc(O)c3scnc23)nnc1C=O + methylamine, CN = CN=Cc1nnc(C(=O)Nc2ccc(O)c3scnc23)nc1N(C)C + water, O	-23.2	-17.4
CN(C)c1nc(C(=O)Nc2ccc(O)c3scnc23)nnc1C=O + hydrogen peroxide, OO = CN(C)c1nc(C(=O)Nc2ccc(O)c3scnc23)nnc1C(=O)O + water, O	-362.0	-354.6
CN(C)c1nc(F)no1 + chlorine, ClCl = CN(CCl)c1nc(F)no1 + hydrogen chloride, Cl	-123.8	-119.9
CN(C)c1nc2cnccc2o1 + chlorine, ClCl = CN(C)c1nc2cncc(Cl)c2o1 + hydrogen chloride, Cl	-113.3	-111.6
CN(C)c1nc2cnccc2o1 + nitric acid, O[N+](=O)[O-] = CN(C)c1nc2c([N+](=O)[O-])nccc2o1 + water, O	-109.3	-104.9
CN(C)c1nc2cnccc2o1 + chlorine, ClCl = CN(C)c1nc2cnc(Cl)cc2o1 + hydrogen chloride, Cl	-126.5	-124.6
CN(C)c1nc2cnccc2o1 + chlorine, ClCl = CN(CCl)c1nc2cnccc2o1 + hydrogen chloride, Cl	-129.0	-124.6
CN(C)c1ncc(CCC(=O)c2nn[nH]n2)c(C#N)c1[Si](C)(C)C + methylamine, CN = CN=C(CCc1cnc(N(C)C)c([Si](C)(C)C)c1C#N)c1nn[nH]n1 + water, O	-7.3	-1.1
CN(C)c1ncc(CCC(=O)c2nn[nH]n2)c(C#N)c1[Si](C)(C)C + methanol, CO = COC(O)(CCc1cnc(N(C)C)c([Si](C)(C)C)c1C#N)c1nn[nH]n1	-37.9	17.0
CN(C)c1ncc(CCC(=O)c2nn[nH]n2)c(C#N)c1[Si](C)(C)C + hydrogen, [H][H] = CN(C)c1ncc(CCC(O)c2nn[nH]n2)c(C#N)c1[Si](C)(C)C	-73.3	-38.2
CN(C)c1nccc(OCP(C)C)n1 + chlorine, ClCl = CN(C)c1nc(Cl)cc(OCP(C)C)n1 + hydrogen chloride, Cl	-131.9	-129.8
CN(C)c1nccc(OCP(C)C)n1 + chlorine, ClCl = CN(C)c1nccc(OCP(C)CCl)n1 + hydrogen chloride, Cl	-107.9	-105.6
CN(C)c1nccc(OCP(C)C)n1 + chlorine, ClCl = CN(CCl)c1nccc(OCP(C)C)n1 + hydrogen chloride, Cl	-134.5	-129.7
CN(C)c1nccc(OCP(C)C)n1 + chlorine, ClCl = CN(C)c1ncc(Cl)c(OCP(C)C)n1 + hydrogen chloride, Cl	-111.5	-110.8